Conformers of CN(C)[C@]1(O)C[C@H]2c3nncnc3C[C@@H]2[C@@H]1C(F)(F)S(C)(=O)=O (calculated, isolated molecules, atoms numbered as in the SMILES, hydrogens last, ±0.004 eV):

| conformer | shape | ΔE (eV) |
| --- | --- | --- |
| 1 | C1-N2-C4-O5 65°; N2-C4-O5-H30 57°; C15-C16-C17-F18 -149°; C16-C17-S20-C21 178° | 0.000 |
| 2 | C1-N2-C4-O5 148°; N2-C4-O5-H30 58°; C15-C16-C17-F18 64°; C16-C17-S20-C21 -129°; hydrogen bond O5-H···O22 2.25 Å | 0.004 |
| 3 | C1-N2-C4-O5 82°; N2-C4-O5-H30 -77°; C15-C16-C17-F18 61°; C16-C17-S20-C21 -168° | 0.027 |
| 4 | C1-N2-C4-O5 74°; N2-C4-O5-H30 -76°; C15-C16-C17-F18 -167°; C16-C17-S20-C21 166° | 0.037 |
| 5 | C1-N2-C4-O5 79°; N2-C4-O5-H30 -71°; C15-C16-C17-F18 -75°; C16-C17-S20-C21 -155° | 0.063 |